**Vibrations (calculated, isolated molecules, harmonic)**

NC[C@@]12CC[C@@H](C(=O)[C@H]3CCC[C@H](C(N)=O)C3)C[C@H]1CCSC2, C18H30N2O2S

Frequencies (harmonic, cm-1): 4, 26, 30, 37, 60, 92, 117, 123, 133, 138, 173, 185, 212, 223, 232, 239, 271, 272, 286, 299, 311, 321, 334, 343, 371, 388, 401, 419, 442, 469, 486, 493, 512, 532, 550, 558, 585, 630, 685, 698, 714, 718, 765, 787, 802, 807, 815, 828, 838, 854, 874, 894, 898, 913, 918, 935, 950, 962, 984, 994, 1009, 1018, 1035, 1059, 1070, 1075, 1087, 1090, 1093, 1100, 1101, 1117, 1125, 1140, 1151, 1160, 1169, 1171, 1206, 1214, 1224, 1226, 1238, 1243, 1285, 1293, 1298, 1300, 1304, 1306, 1315, 1327, 1335, 1341, 1348, 1358, 1360, 1370, 1372, 1378, 1382, 1387, 1397, 1399, 1407, 1416, 1429, 1430, 1456, 1473, 1478, 1488, 1490, 1493, 1498, 1500, 1506, 1508, 1520, 1627, 1663, 1752, 1759, 2961, 3017, 3018, 3018, 3021, 3022, 3024, 3028, 3029, 3030, 3032, 3032, 3036, 3040, 3046, 3070, 3071, 3075, 3077, 3081, 3088, 3091, 3101, 3102, 3104, 3109, 3510, 3595, 3608, 3747
Zero-point energy: 1236 kJ/mol
Entropy at 298.15 K (vibrations below 60 cm^-1 counted as 60): 653.5 J/(mol K)
Rotational constants (GHz): 0.518, 0.103, 0.098

NC[C@@]12CC[C@H](C(=O)[C@@H]3CCC[C@@H](C(N)=O)C3)C[C@@H]1CCSC2, C18H30N2O2S

Frequencies (harmonic, cm-1): 19, 29, 31, 54, 67, 85, 106, 127, 142, 150, 163, 192, 212, 230, 235, 249, 258, 279, 295, 297, 309, 326, 354, 368, 384, 399, 406, 411, 459, 462, 486, 511, 528, 533, 553, 560, 584, 644, 651, 679, 710, 719, 768, 780, 801, 806, 817, 826, 835, 847, 872, 878, 890, 905, 923, 929, 942, 963, 964, 981, 990, 1020, 1040, 1061, 1067, 1070, 1072, 1088, 1091, 1097, 1106, 1116, 1117, 1131, 1151, 1156, 1166, 1176, 1203, 1207, 1226, 1233, 1247, 1253, 1275, 1288, 1296, 1302, 1310, 1312, 1314, 1323, 1340, 1343, 1349, 1355, 1366, 1370, 1374, 1382, 1382, 1390, 1393, 1405, 1408, 1415, 1421, 1422, 1462, 1471, 1475, 1482, 1483, 1490, 1496, 1500, 1506, 1513, 1517, 1627, 1666, 1749, 1756, 2966, 2978, 3019, 3019, 3022, 3026, 3026, 3032, 3033, 3036, 3044, 3048, 3050, 3056, 3073, 3078, 3079, 3082, 3082, 3087, 3093, 3096, 3098, 3107, 3108, 3111, 3520, 3602, 3605, 3743
Zero-point energy: 1236 kJ/mol
Entropy at 298.15 K (vibrations below 60 cm^-1 counted as 60): 649.8 J/(mol K)
Rotational constants (GHz): 0.494, 0.121, 0.114